# Computed geometry of O=C(OCCl)[C@H](O)c1ccccc1, C9H9ClO3 (isolated molecules, Å, at the energy minimum)

Rotational constants (GHz): 1.368, 0.374, 0.327

22
O=C(OCCl)[C@H](O)c1ccccc1
O -2.4078 0.1718 -1.4697
C -1.7478 -0.2329 -0.5506
O -1.3578 -1.5117 -0.3954
C -1.7968 -2.4070 -1.3898
Cl -3.4313 -2.9974 -1.0363
C -1.2515 0.6528 0.5792
O -1.7963 1.9332 0.4192
C 0.2634 0.6755 0.5953
C 0.9703 -0.2466 1.3618
C 2.3601 -0.2487 1.3480
C 3.0494 0.6729 0.5672
C 2.3443 1.5985 -0.1944
C 0.9540 1.6014 -0.1809
H -1.1245 -3.2533 -1.3583
H -1.8254 -1.9256 -2.3599
H -1.6066 0.2057 1.5125
H -2.3376 1.9080 -0.3795
H 0.4328 -0.9613 1.9713
H 2.9033 -0.9626 1.9509
H 4.1301 0.6749 0.5596
H 2.8761 2.3222 -0.7957
H 0.3996 2.3302 -0.7546